Calculated positions (Å) and forces (eV/Å, ±0.009), distorted molecules. Atoms in the order of the SMILES, hydrogens last

# CC(C)CS

Energy above the relaxed shape: 4.492 eV

C1: at (-0.514, 1.175, 0.160); force (-0.355, 3.224, 8.818)
C2: at (0.201, 0.061, 0.427); force (5.237, -6.931, -2.220)
C3: at (1.871, 0.300, -0.210); force (-2.907, -2.382, 10.862)
C4: at (-0.412, -1.272, -0.442); force (4.941, 2.294, 2.095)
S5: at (-1.936, -1.808, 0.068); force (-3.307, -0.352, 0.871)
H6: at (-1.474, 0.986, 0.391); force (-3.796, -0.567, 1.514)
H7: at (-0.652, 1.505, -0.673); force (-0.238, 3.191, -10.277)
H8: at (-0.290, 2.097, 0.766); force (0.191, -0.892, -0.213)
H9: at (0.240, -0.327, 1.454); force (0.154, 0.637, -0.190)
H10: at (1.739, 0.834, -0.999); force (-0.060, 2.098, -5.728)
H11: at (1.995, 1.126, 0.651); force (0.865, -1.795, -1.765)
H12: at (2.339, -0.688, 0.120); force (0.061, 1.798, -1.599)
H13: at (0.510, -2.010, -0.306); force (-2.623, 0.911, -0.481)
H14: at (-0.460, -0.876, -1.406); force (0.262, 0.096, -1.864)
H15: at (-2.800, -0.693, -0.203); force (1.575, -1.329, 0.176)

# O[C@H](/C=C\C(F)F)c1ccc(Cl)cc1

Energy above the relaxed shape: 0.308 eV

O1: at (1.235, -1.230, -1.105); force (0.226, 0.059, -0.394)
C2: at (0.700, -1.096, 0.196); force (0.256, -0.263, 0.003)
C3: at (-0.624, -1.765, 0.271); force (-0.886, -0.563, -0.040)
C4: at (-1.414, -2.260, -0.694); force (0.044, 0.270, -0.524)
C5: at (-1.139, -2.217, -2.210); force (-1.953, 0.733, 2.243)
F6: at (-1.957, -3.112, -2.770); force (-0.124, -0.900, -0.615)
F7: at (-1.535, -1.014, -2.710); force (-0.025, 0.543, -0.049)
C8: at (0.572, 0.347, 0.581); force (0.773, 0.724, 1.022)
C9: at (1.283, 0.846, 1.699); force (-1.328, -0.112, -1.303)
C10: at (1.129, 2.201, 2.031); force (1.729, -1.379, 2.010)
C11: at (0.341, 2.996, 1.292); force (-0.815, 1.403, -1.182)
Cl12: at (0.233, 4.695, 1.707); force (-0.105, -0.405, -0.128)
C13: at (-0.335, 2.523, 0.148); force (0.225, 2.182, 1.026)
C14: at (-0.216, 1.229, -0.187); force (0.121, -1.908, -0.015)
H15: at (1.951, -0.592, -1.201); force (-0.150, -0.138, 0.036)
H16: at (1.370, -1.608, 0.907); force (-0.153, 0.212, -0.006)
H17: at (-1.028, -1.838, 1.277); force (0.174, 0.081, 0.004)
H18: at (-2.405, -2.670, -0.409); force (0.832, 0.269, -0.354)
H19: at (-0.142, -2.336, -2.472); force (1.640, -0.602, -0.576)
H20: at (1.860, 0.166, 2.307); force (0.158, 0.107, 0.032)
H21: at (1.666, 2.561, 2.926); force (-0.440, 0.049, -0.659)
H22: at (-0.905, 3.250, -0.410); force (-0.156, -0.209, -0.138)
H23: at (-0.782, 0.834, -1.009); force (-0.044, -0.153, -0.389)

# CC(=O)C[C@H](OC(C)=O)C(C)C

Energy above the relaxed shape: 6.102 eV

C1: at (-0.335, -2.388, 1.994); force (-4.012, -1.054, -0.175)
C2: at (-0.783, -0.977, 1.939); force (-1.294, -1.645, -3.565)
O3: at (-0.707, -0.225, 2.820); force (0.917, 2.951, 4.627)
C4: at (-1.400, -0.436, 0.681); force (1.738, -1.402, -1.168)
C5: at (-0.307, 0.138, -0.206); force (-2.440, -11.237, -6.673)
O6: at (0.517, 0.815, 0.303); force (9.336, 12.855, 8.390)
C7: at (1.777, 0.559, 1.146); force (-7.384, -10.824, -7.543)
C8: at (2.334, 1.521, 1.771); force (3.032, 10.784, 7.305)
O9: at (2.002, -0.616, 1.043); force (1.613, 0.416, 1.137)
C10: at (-0.723, 0.680, -1.522); force (-1.001, 1.564, -2.004)
C11: at (-1.641, -0.174, -2.356); force (-0.153, -4.319, 0.327)
C12: at (0.435, 1.031, -2.441); force (2.775, 0.639, 0.702)
H13: at (0.235, -2.576, 1.128); force (1.218, -0.579, -0.553)
H14: at (0.012, -2.580, 2.985); force (0.823, -0.437, 0.224)
H15: at (-1.348, -3.032, 1.835); force (2.214, 1.301, 0.407)
H16: at (-1.882, 0.464, 0.860); force (-2.001, 1.175, 0.934)
H17: at (-1.892, -1.199, 0.109); force (-0.709, -0.012, -0.139)
H18: at (0.507, -0.760, -0.660); force (-2.535, 0.055, 0.610)
H19: at (1.688, 1.954, 2.693); force (0.836, -1.428, -1.955)
H20: at (2.500, 2.508, 1.304); force (-0.472, -0.683, -0.733)
H21: at (3.287, 1.364, 2.254); force (0.160, -0.999, -0.175)
H22: at (-1.229, 1.684, -1.440); force (0.047, -0.743, 0.573)
H23: at (-1.143, -1.379, -2.569); force (-1.174, 3.637, 0.532)
H24: at (-2.607, -0.425, -1.851); force (0.673, 0.385, -0.420)
H25: at (-1.857, 0.272, -3.321); force (0.076, -0.070, -0.038)
H26: at (-0.008, 1.594, -3.272); force (0.498, -0.362, -0.121)
H27: at (1.076, 0.126, -2.787); force (-1.343, 1.361, 0.437)
H28: at (1.194, 1.760, -1.915); force (-1.436, -1.328, -0.941)

# CP(C)COC(=O)OC[S@](C)=O

Energy above the relaxed shape: 0.533 eV

C1: at (-1.570, -0.032, -1.758); force (0.033, 0.005, 0.020)
P2: at (-2.258, -1.711, -1.493); force (-0.011, -0.008, -0.003)
C3: at (-3.459, -1.342, -0.157); force (-0.002, -0.009, -0.008)
C4: at (-0.907, -2.460, -0.484); force (0.000, 0.007, 0.008)
O5: at (-0.497, -1.654, 0.645); force (0.003, -0.009, -0.008)
C6: at (0.605, -0.943, 0.469); force (0.038, 0.027, -0.016)
O7: at (1.344, -0.960, -0.480); force (-0.025, -0.009, 0.010)
O8: at (0.773, -0.177, 1.561); force (-0.035, -0.009, 0.014)
C9: at (1.893, 0.685, 1.483); force (0.026, -0.021, 0.011)
S10: at (1.472, 2.160, 0.497); force (0.049, -0.137, -0.131)
C11: at (3.187, 2.668, 0.307); force (1.617, -2.274, -2.081)
O12: at (0.832, 3.119, 1.424); force (0.062, 0.022, 0.013)
H13: at (-2.314, 0.565, -2.282); force (-0.014, 0.007, -0.009)
H14: at (-1.324, 0.470, -0.821); force (-0.008, -0.009, -0.023)
H15: at (-0.677, -0.090, -2.379); force (-0.006, 0.003, 0.007)
H16: at (-3.891, -2.269, 0.217); force (0.004, 0.003, 0.002)
H17: at (-2.999, -0.798, 0.666); force (0.004, 0.002, 0.008)
H18: at (-4.267, -0.742, -0.574); force (-0.008, 0.004, 0.002)
H19: at (-1.264, -3.395, -0.057); force (-0.003, 0.006, 0.000)
H20: at (-0.044, -2.657, -1.115); force (0.005, -0.008, 0.001)
H21: at (2.085, 1.041, 2.493); force (-0.002, -0.001, -0.005)
H22: at (2.750, 0.178, 1.045); force (-0.016, 0.014, 0.005)
H23: at (3.658, 2.737, 1.287); force (0.104, -0.122, -0.058)
H24: at (3.807, 1.817, -0.465); force (-1.904, 2.621, 2.363)
H25: at (3.164, 3.650, -0.160); force (0.087, -0.105, -0.123)

# C#Cc1cccc(/C=C/c2ccc(C#N)cc2)c1

Energy above the relaxed shape: 10.672 eV

C1: at (4.957, 2.329, 2.508); force (-11.193, -10.847, 1.131)
C2: at (3.936, 1.547, 2.446); force (2.412, 2.162, 1.413)
C3: at (2.561, 0.642, 2.691); force (10.697, 7.069, -1.691)
C4: at (2.630, 0.035, 3.816); force (-8.471, -4.883, -0.432)
C5: at (1.597, -0.850, 4.069); force (-3.367, 1.097, -4.907)
C6: at (0.561, -0.864, 2.982); force (2.355, 1.038, -0.364)
C7: at (0.738, -0.026, 1.776); force (-1.778, -2.409, -0.123)
C8: at (-0.248, -0.196, 0.674); force (-0.665, -0.488, 1.808)
C9: at (-0.172, 0.277, -0.593); force (-7.857, -3.635, 3.169)
C10: at (-1.251, -0.077, -1.546); force (1.681, -0.425, -2.394)
C11: at (-0.977, 0.118, -2.944); force (15.867, 3.003, 12.026)
C12: at (-1.756, 0.046, -3.796); force (-11.975, -1.574, -19.061)
C13: at (-3.183, -0.460, -3.684); force (5.690, 3.136, -3.354)
C14: at (-4.066, -0.610, -4.676); force (-3.999, -0.806, -7.209)
N15: at (-4.688, -0.785, -5.694); force (1.960, 0.651, 3.759)
C16: at (-3.404, -0.694, -2.481); force (-5.716, -4.562, 8.287)
C17: at (-2.435, -0.735, -1.505); force (-0.308, 2.260, 5.092)
C18: at (1.891, 0.731, 1.615); force (-4.892, -0.954, -3.861)
H19: at (5.524, 3.018, 2.345); force (6.476, 7.321, -1.632)
H20: at (3.317, 0.110, 4.406); force (7.703, 1.177, 6.303)
H21: at (1.397, -1.507, 4.832); force (0.248, -1.156, 1.951)
H22: at (-0.206, -1.642, 2.917); force (0.074, 0.537, 0.418)
H23: at (-1.088, -0.823, 1.038); force (0.094, 0.749, -0.626)
H24: at (0.724, 0.419, -0.840); force (6.761, 2.356, -2.989)
H25: at (0.239, 0.413, -3.084); force (-3.451, -0.560, -0.250)
H26: at (-1.492, 0.224, -5.127); force (-0.469, -0.414, 4.280)
H27: at (-4.455, -1.136, -2.003); force (2.483, 1.314, -1.870)
H28: at (-2.855, -0.697, -0.509); force (-0.191, -1.120, 0.394)
H29: at (2.174, 1.233, 0.685); force (-0.171, -0.037, 0.731)

# CC(=O)O[C@H]1CC[C@@H](P(C)C)C1=O

Energy above the relaxed shape: 0.347 eV

C1: at (3.867, 1.200, 0.457); force (0.500, -1.161, 0.337)
C2: at (2.465, 0.627, 0.392); force (1.711, 0.578, 0.362)
O3: at (1.478, 1.292, 0.248); force (-0.479, -0.315, -0.068)
O4: at (2.510, -0.720, 0.522); force (0.425, 1.060, 0.127)
C5: at (1.270, -1.316, 0.458); force (-1.682, -1.618, -0.847)
C6: at (0.320, -1.206, 1.625); force (0.330, 1.405, 2.021)
C7: at (-1.073, -1.520, 1.058); force (0.377, -2.513, 0.731)
C8: at (-1.058, -0.879, -0.299); force (-0.423, 0.365, -1.095)
P9: at (-1.666, 0.872, -0.064); force (-0.499, 0.401, -1.069)
C10: at (-1.236, 1.618, -1.730); force (-0.399, 0.640, 1.265)
C11: at (-3.476, 0.533, -0.396); force (0.903, -0.775, 0.250)
C12: at (0.395, -0.895, -0.748); force (-0.132, -0.438, 0.345)
O13: at (0.807, -0.753, -1.867); force (0.083, 0.171, -0.258)
H14: at (3.854, 2.266, 0.407); force (-0.164, 0.545, 0.035)
H15: at (4.432, 0.807, -0.392); force (-0.101, 0.064, 0.001)
H16: at (4.431, 0.856, 1.357); force (-0.689, 0.253, -0.578)
H17: at (1.461, -2.390, 0.267); force (0.029, 0.389, 0.082)
H18: at (0.641, -1.812, 2.504); force (-0.418, 0.206, -0.758)
H19: at (0.315, -0.134, 1.999); force (0.008, -1.086, -0.505)
H20: at (-1.878, -1.215, 1.743); force (0.275, 0.073, -0.369)
H21: at (-1.165, -2.658, 0.944); force (0.044, 1.401, 0.163)
H22: at (-1.688, -1.386, -1.065); force (0.422, 0.382, 0.459)
H23: at (-0.172, 1.821, -1.738); force (0.088, 0.017, -0.160)
H24: at (-1.791, 2.571, -1.815); force (0.302, -0.421, 0.060)
H25: at (-1.523, 0.974, -2.532); force (-0.064, -0.446, -0.534)
H26: at (-4.009, 1.451, -0.343); force (-0.468, 0.763, 0.027)
H27: at (-3.843, -0.123, 0.393); force (-0.093, 0.005, 0.051)
H28: at (-3.660, 0.049, -1.354); force (0.115, 0.054, -0.074)